# Computed acidities (gas phase, 298.15 K, machine-learned potential, ±0.02 eV)

## CSC1CC(=O)N(CO)C1

ion formed             atom  deprotonation enthalpy (eV)
CSC1CC(=O)N(C[O-])C1   O     15.483
CSC1[CH-]C(=O)N(CO)C1  C     15.606

## CSC1CC(=O)N(Cc2ccccc2)C1

ion formed                    atom  deprotonation enthalpy (eV)
CSC1[CH-]C(=O)N(Cc2ccccc2)C1  C     15.682

## CSC1CC(=O)N(F)C1

ion formed            atom  deprotonation enthalpy (eV)
CSC1[CH-]C(=O)N(F)C1  C     15.175

## CSC1CC(=O)N(N(C)C)C1

ion formed                atom  deprotonation enthalpy (eV)
CSC1[CH-]C(=O)N(N(C)C)C1  C     15.656

## CSC1CC(=O)N(NC(C)=O)C1

ion formed                  atom  deprotonation enthalpy (eV)
CSC1CC(=O)N([N-]C(C)=O)C1   N     14.746
CSC1[CH-]C(=O)N(NC(C)=O)C1  C     15.256
[CH2-]C(=O)NN1CC(SC)CC1=O   C     15.656

## CSC1CC(=O)N(O)C1

ion formed            atom  deprotonation enthalpy (eV)
CSC1CC(=O)N([O-])C1   O     15.212
CSC1[CH-]C(=O)N(O)C1  C     15.331